Heats of reaction, calculated (isolated molecules, 298.15 K, ±3 kJ/mol)

reaction                                                                                                            type                                                ΔH (kJ/mol)  ΔG (kJ/mol)  log10 K
CC(C)(C)Cc1cccc(O[N+](=O)[O-])c1 + ClCl (chlorine) ⇌ CC(C)(CCl)Cc1cccc(O[N+](=O)[O-])c1 + Cl (hydrogen chloride)    chlorination of a saturated carbon                  -124.0       -119.7       21.0
CC(C)(C)Cc1cccc(O[N+](=O)[O-])c1 + C (methane) ⇌ CC(C)C (isobutane) + CCc1cccc(O[N+](=O)[O-])c1                     exchange of groups with methane                     24.1         12.7         -2.2
CC(C)(C)Cc1cccc(O[N+](=O)[O-])c1 + ClCl (chlorine) ⇌ CC(C)(C)C(Cl)c1cccc(O[N+](=O)[O-])c1 + Cl (hydrogen chloride)  chlorination of a saturated carbon                  -119.8       -116.0       20.3
CC(C)(C)Cc1cccc(O[N+](=O)[O-])c1 + ClCl (chlorine) ⇌ CC(C)(C)Cc1ccc(Cl)c(O[N+](=O)[O-])c1 + Cl (hydrogen chloride)  chlorination of the aromatic ring                   -116.6       -113.7       19.9
CC(C)(C)C1NC(=O)C1B(O)O + ClCl (chlorine) ⇌ CC(C)(C)C1(Cl)NC(=O)C1B(O)O + Cl (hydrogen chloride)                    chlorination of a saturated carbon                  -128.1       -123.6       21.6
CC(C)(C)C1NC(=O)C1B(O)O + ClCl (chlorine) ⇌ CC(C)(CCl)C1NC(=O)C1B(O)O + Cl (hydrogen chloride)                      chlorination of a saturated carbon                  -115.8       -111.5       19.5
CC(C)(C)C1NC(=O)C1B(O)O + C (methane) ⇌ CC(C)C (isobutane) + CC1NC(=O)C1B(O)O                                       exchange of groups with methane                     23.0         14.4         -2.5
C=CN1CCC(Br)C1 + Cl (hydrogen chloride) ⇌ CC(Cl)N1CCC(Br)C1                                                         addition of hydrogen chloride to the C=C bond       -73.9        -28.1        4.9
C=CN1CCC(Br)C1 + ClCl (chlorine) ⇌ C=CN1CC(Br)CC1Cl + Cl (hydrogen chloride)                                        chlorination of a saturated carbon                  -145.9       -144.4       25.3
C=CN1CCC(Br)C1 + Cl (hydrogen chloride) ⇌ C=CN1CCC(Cl)C1 + Br (hydrogen bromide)                                    exchange of bromine for chlorine                    7.4          7.1          -1.2
C=CN1CCC(Br)C1 + C=CC=C (1,3-butadiene) ⇌ BrC1CCN(C2CC=CCC2)C1                                                      Diels-Alder reaction with 1,3-butadiene             -144.6       -81.7        14.3
CC(=O)NCCC#N + ClCl (chlorine) ⇌ CC(=O)NC(Cl)CC#N + Cl (hydrogen chloride)                                          chlorination of a saturated carbon                  -115.8       -113.6       19.9
CC(=O)NCCC#N + C (methane) ⇌ CC (ethane) + N#CCCNC=O                                                                exchange of groups with methane                     38.8         38.0         -6.7
CC(=O)NCCC#N + ClCl (chlorine) ⇌ CC(=O)NCC(Cl)C#N + Cl (hydrogen chloride)                                          chlorination of a saturated carbon                  -99.8        -97.6        17.1
CC(=O)NCCC#N + O (water) ⇌ CC(=O)NCCC(N)=O                                                                          addition of water to the C≡N bond                   -79.2        -32.8        5.7
CC(=O)NC1CCC(=O)C(C#N)C1 + CN (methylamine) ⇌ CN=C1CCC(NC(C)=O)CC1C#N + O (water)                                   imine formation with methylamine                    -10.8        -6.2         1.1
CC(=O)NC1CCC(=O)C(C#N)C1 + C (methane) ⇌ CC (ethane) + N#CC1CC(NC=O)CCC1=O                                          exchange of groups with methane                     34.4         35.8         -6.3
CC(=O)NC1CCC(=O)C(C#N)C1 + O (water) ⇌ CC(=O)O (acetic acid) + N#CC1CC(N)CCC1=O                                     hydrolysis of the C(=O)-N bond                      15.9         12.1         -2.1
CC(=O)NC1CCC(=O)C(C#N)C1 + [H][H] (hydrogen) ⇌ CC(=O)NC1CCC(O)C(C#N)C1                                              hydrogenation of the C=O bond                       -76.7        -36.9        6.5
C#CCC=Cc1cccc(CC(C)=O)c1 + O[N+](=O)[O-] (nitric acid) ⇌ C#CCC=Cc1cccc(CC(C)=O)c1[N+](=O)[O-] + O (water)           nitration of the aromatic ring with nitric acid     -108.3       -100.2       17.6
C#CCC=Cc1cccc(CC(C)=O)c1 + Br (hydrogen bromide) ⇌ C#CCC(Br)Cc1cccc(CC(C)=O)c1                                      addition of hydrogen bromide to the C=C bond        -66.8        -18.1        3.2
C#CCC=Cc1cccc(CC(C)=O)c1 + C#N (hydrogen cyanide) ⇌ C#CCC=Cc1cccc(CC(C)(O)C#N)c1                                    addition of hydrogen cyanide to the carbonyl group  -49.7        0.8          -0.1
C#CCC=Cc1cccc(CC(C)=O)c1 + [H][H] (hydrogen) ⇌ C=CCC=Cc1cccc(CC(C)=O)c1                                             hydrogenation of the C#C bond to C=C                -168.2       -132.0       23.1